Calculated positions (Å) and forces (kJ/mol/Å, ±0.9), a distorted molecule. Atoms in the order of the SMILES, hydrogens last

**CN(C)/C=C/C=C\Cc1ccccc1**

Energy above the relaxed shape: 40.4 kJ/mol

C1: at (-2.597, 2.313, 0.901); force (-29.0, 78.7, 82.5)
N2: at (-2.891, 1.259, 1.840); force (-118.6, -45.6, -25.6)
C3: at (-4.299, 0.802, 1.790); force (67.7, 66.4, 101.8)
C4: at (-1.954, 0.263, 1.979); force (60.9, 10.9, -3.2)
C5: at (-0.688, 0.309, 1.480); force (-124.6, -214.0, 153.2)
C6: at (0.219, -0.778, 1.778); force (8.4, -63.2, 42.5)
C7: at (1.467, -0.930, 1.314); force (85.9, -103.2, 44.0)
C8: at (2.202, -0.004, 0.408); force (47.2, 75.2, 43.7)
C9: at (2.284, -0.502, -1.022); force (138.2, 97.0, 140.5)
C10: at (3.497, -0.493, -1.695); force (90.0, -21.2, -38.1)
C11: at (3.579, -0.970, -3.010); force (116.5, 82.4, 37.6)
C12: at (2.419, -1.364, -3.627); force (-42.2, -105.2, -142.9)
C13: at (1.201, -1.383, -2.970); force (-39.7, 17.3, 43.9)
C14: at (1.163, -0.915, -1.647); force (-352.7, -124.4, -51.5)
H15: at (-3.396, 3.068, 0.966); force (27.9, -29.4, -4.4)
H16: at (-2.524, 1.985, -0.125); force (12.7, -28.1, -46.2)
H17: at (-1.670, 2.795, 1.212); force (1.2, -0.2, -21.0)
H18: at (-4.431, 0.026, 2.547); force (-4.0, 11.3, -7.8)
H19: at (-4.580, 0.397, 0.833); force (-8.3, -12.8, -56.6)
H20: at (-4.938, 1.660, 2.046); force (12.6, -37.4, -17.2)
H21: at (-2.264, -0.576, 2.610); force (9.3, 30.2, -22.3)
H22: at (-0.403, 1.047, 0.828); force (64.9, 160.9, -127.1)
H23: at (-0.133, -1.589, 2.446); force (-1.5, 65.2, -39.0)
H24: at (2.049, -1.831, 1.636); force (-65.5, 77.3, -32.2)
H25: at (3.211, 0.214, 0.842); force (-57.3, -39.2, -53.7)
H26: at (1.708, 0.973, 0.429); force (-5.3, -6.2, -17.1)
H27: at (4.403, -0.144, -1.185); force (-39.1, -14.7, -16.1)
H28: at (4.551, -0.968, -3.558); force (-94.3, -5.6, 56.1)
H29: at (2.463, -1.764, -4.644); force (2.1, 22.3, 27.3)
H30: at (0.298, -1.777, -3.467); force (58.9, 35.9, 33.8)
H31: at (0.154, -0.966, -1.084); force (177.7, 19.5, -84.6)